Bond lengths and angles of O=C(Cc1ccnnn1)[C@H]1CCC[C@H]2CCC[C@H]([N+](=O)[O-])[C@H]21 (calculated, isolated molecules, atoms numbered as in the SMILES, hydrogens last)

bond: length (Å)
O1=C2: 1.211
C2-C3: 1.518
C3-C4: 1.494
C4:C5: 1.387
C5:C6: 1.376
C6:N7: 1.340
N7:N8: 1.317
N8:N9: 1.326
C2-C10: 1.525
C10-C11: 1.527
C11-C12: 1.528
C12-C13: 1.525
C13-C14: 1.531
C14-C15: 1.528
C15-C16: 1.524
C16-C17: 1.525
C17-C18: 1.519
C18-N19: 1.504
N19=O20: 1.231
N19-O21: 1.214
C18-C22: 1.538
N9:C4: 1.336
C22-C10: 1.537
C22-C14: 1.542
C3-H23: 1.092
C3-H24: 1.091
C5-H25: 1.080
C6-H26: 1.080
C10-H27: 1.099
C11-H28: 1.090
C11-H29: 1.092
C12-H30: 1.094
C12-H31: 1.090
C13-H32: 1.092
C13-H33: 1.093
C14-H34: 1.095
C15-H35: 1.092
C15-H36: 1.093
C16-H37: 1.090
C16-H38: 1.092
C17-H39: 1.090
C17-H40: 1.090
C18-H41: 1.087
C22-H42: 1.092

angle: value (degrees)
O1-C2-C3: 121.8
O1-C2-C10: 119.9
C3-C2-C10: 118.2
C2-C3-C4: 112.6
C3-C4-C5: 122.7
C3-C4-N9: 116.1
C5-C4-N9: 121.2
C4-C5-C6: 115.2
C5-C6-N7: 122.4
C6-N7-N8: 119.4
N7-N8-N9: 121.5
N8-N9-C4: 120.2
C2-C10-C11: 117.2
C2-C10-C22: 112.1